**Electron affinities of radicals (calculated, gas phase, 298.15 K, ±0.7 kcal/mol)**

| radical | anion | electron affinity (kcal/mol) |
| --- | --- | --- |
| CN(C)C1CCC(C[O])CC1 | CN(C)C1CCC(C[O-])CC1 | 44.5 |
| CC(=O)C1(CN)[N]CC(OC(F)(F)F)c2cnccc21 | CC(=O)C1(CN)[N-]CC(OC(F)(F)F)c2cnccc21 | 50.6 |
| [CH2]C(=O)C1(CN)NCC(OC(F)(F)F)c2cnccc21 | [CH2-]C(=O)C1(CN)NCC(OC(F)(F)F)c2cnccc21 | 59.5 |